# Calculated enthalpies of isomers (isolated molecules, 298.15 K)

## C10H18S2 (±0.9 kJ/mol)

isomer: ΔH relative to the lowest isomer listed (kJ/mol)
S[C@H]1CCC[C@@H]2CCSC[C@@H]2C1: 12
S[C@H]1CCC[C@H]2CCSC[C@@H]2C1: 2
S[C@H]1CCC[C@@H]2CCSC[C@H]2C1: 0
S[C@H]1CCC[C@H]2CCSC[C@H]2C1: 6

## C5H3F3S2 (±1.9 kJ/mol)

FC(F)(F)c1ccc(S)s1: 7
FC(F)(F)c1cscc1S: 0

## C14H20N4O3S (±4 kJ/mol)

CS[C@H]1C[C@H]([C@H](O)[C@@H]2COC[C@@H](C(N)=O)C2)c2nnncc21: 38
C#C[C@]1(CCO)c2nsnc2C[C@@H](N(N)C(=O)O)[C@@H]1C(C)C: 86
c1cnc(OC[C@]23CCNCN[C@H]2O[C@@H]2OCSC[C@@H]23)nc1: 21
C=C(SC)N(C(=O)N1CCCO[C@H](C)C1)c1ncc(O)cn1: 0

## C11H19FN2O4 (±1.2 kJ/mol)

CC(C)[C@H]1CC[C@@H](/C=N/O)[C@H](F)[C@H](O)[C@@H]1[N+](=O)[O-]: 0
CC(C)[C@H]1CC[C@@H](/C=N/O)[C@@H](F)[C@@H](O)[C@H]1[N+](=O)[O-]: 15
CC(C)[C@H]1CC[C@@H](/C=N/O)[C@@H](F)[C@H](O)[C@@H]1[N+](=O)[O-]: 0
CC(C)[C@H]1CC[C@H](/C=N\O)[C@H](F)[C@H](O)[C@@H]1[N+](=O)[O-]: 5

## C8H8BrF (±1.9 kJ/mol)

Fc1ccc(CCBr)cc1: 5
Fc1cccc(CCBr)c1: 4
F[C@H](CBr)c1ccccc1: 10
C[C@H](Br)c1ccc(F)cc1: 0
FC[C@H](Br)c1ccccc1: 15
FCCc1cccc(Br)c1: 16

## C3H8FO3P (±1.5 kJ/mol)

COP(=O)(CF)OC: 70
CO[P@](C)(=O)OCF: 0

## C7H8O3S (±2 kJ/mol)

O=C(O)CSCc1ccco1: 52
CSc1cocc1OC(C)=O: 107
C[S@](=O)C(=O)Cc1ccco1: 193
O=C(O)[C@H](O)Cc1cccs1: 0
C#C/C(O)=C/C(=O)C[S@](C)=O: 300
C#CCC(=O)SCCC(=O)O: 140

## C5H7NO (±0.7 kJ/mol)

NC/C=C/C=C=O: 0
NC/C=C\C=C=O: 4